## Computed enthalpies of isomers of C11H18N2 (isolated molecules, 298.15 K, ±0.2 kcal/mol)

isomer	enthalpy above the lowest of these (kcal/mol)
C=C[C@H](CC#N)C[C@H](C=C)N(C)C	1.1
C=C[C@H](CC#N)C[C@@H](C=C)N(C)C	0.0